Calculated conformers (gas phase, atoms numbered as in the SMILES, hydrogens last, ±0.1 kcal/mol)

O=C=C(CCC(=O)O)C1CCC1:

{"conformer": "1", "shape": "C2-C3-C4-C5 107°; C3-C4-C5-C6 -57°; C4-C5-C6-O7 129°; C5-C6-O8-H17 179°; C2-C3-C9-C10 3°", "energy_above_the_lowest_kcal_per_mol": 0.00}
{"conformer": "2", "shape": "C2-C3-C4-C5 101°; C3-C4-C5-C6 -70°; C4-C5-C6-O7 -19°; C5-C6-O8-H17 178°; C2-C3-C9-C10 4°", "energy_above_the_lowest_kcal_per_mol": 0.06}
{"conformer": "3", "shape": "C2-C3-C4-C5 -119°; C3-C4-C5-C6 54°; C4-C5-C6-O7 -120°; C5-C6-O8-H17 -178°; C2-C3-C9-C10 -13°", "energy_above_the_lowest_kcal_per_mol": 0.30}
{"conformer": "4", "shape": "C2-C3-C4-C5 112°; C3-C4-C5-C6 180°; C4-C5-C6-O7 -2°; C5-C6-O8-H17 -180°; C2-C3-C9-C10 4°", "energy_above_the_lowest_kcal_per_mol": 0.47}
{"conformer": "5", "shape": "C2-C3-C4-C5 -87°; C3-C4-C5-C6 -173°; C4-C5-C6-O7 9°; C5-C6-O8-H17 -179°; C2-C3-C9-C10 137°", "energy_above_the_lowest_kcal_per_mol": 1.02}

O=C=C(CCC(=O)O)Cc1ccccc1:

{"conformer": "1", "shape": "C2-C3-C4-C5 123°; C3-C4-C5-C6 -54°; C4-C5-C6-O7 116°; C5-C6-O8-H20 178°; C2-C3-C9-C10 127°", "energy_above_the_lowest_kcal_per_mol": 0.00}
{"conformer": "2", "shape": "C2-C3-C4-C5 -89°; C3-C4-C5-C6 -69°; C4-C5-C6-O7 -21°; C5-C6-O8-H20 177°; C2-C3-C9-C10 -115°", "energy_above_the_lowest_kcal_per_mol": 0.51}
{"conformer": "3", "shape": "C2-C3-C4-C5 -122°; C3-C4-C5-C6 179°; C4-C5-C6-O7 -8°; C5-C6-O8-H20 179°; C2-C3-C9-C10 -124°", "energy_above_the_lowest_kcal_per_mol": 0.62}
{"conformer": "4", "shape": "C2-C3-C4-C5 -4°; C3-C4-C5-C6 -70°; C4-C5-C6-O7 -14°; C5-C6-O8-H20 179°; C2-C3-C9-C10 117°", "energy_above_the_lowest_kcal_per_mol": 0.74}

O=C=C(CCCO)c1ccc(C(F)(F)F)cc1:

{"conformer": "1", "shape": "C2-C3-C4-C5 -106°; C3-C4-C5-C6 58°; C4-C5-C6-O7 55°; C5-C6-O7-H24 -178°; C2-C3-C8-C9 -174°", "energy_above_the_lowest_kcal_per_mol": 0.00}
{"conformer": "2", "shape": "C2-C3-C4-C5 -107°; C3-C4-C5-C6 -164°; C4-C5-C6-O7 65°; C5-C6-O7-H24 -177°; C2-C3-C8-C9 -175°", "energy_above_the_lowest_kcal_per_mol": 0.46}
{"conformer": "3", "shape": "C2-C3-C4-C5 -109°; C3-C4-C5-C6 62°; C4-C5-C6-O7 56°; C5-C6-O7-H24 71°; C2-C3-C8-C9 -170°", "energy_above_the_lowest_kcal_per_mol": 0.76}
{"conformer": "4", "shape": "C2-C3-C4-C5 109°; C3-C4-C5-C6 175°; C4-C5-C6-O7 61°; C5-C6-O7-H24 180°; C2-C3-C8-C9 -9°", "energy_above_the_lowest_kcal_per_mol": 1.03}
{"conformer": "5", "shape": "C2-C3-C4-C5 107°; C3-C4-C5-C6 165°; C4-C5-C6-O7 -64°; C5-C6-O7-H24 -77°; C2-C3-C8-C9 -8°", "energy_above_the_lowest_kcal_per_mol": 1.19}

O=C=C(CCCl)CC(=O)O:

{"conformer": "1", "shape": "C2-C3-C4-C5 -128°; C3-C4-C5-Cl6 60°; C2-C3-C7-C8 -123°; C3-C7-C8-O9 -1°; C7-C8-O10-H17 180°", "energy_above_the_lowest_kcal_per_mol": 0.00}
{"conformer": "2", "shape": "C2-C3-C4-C5 117°; C3-C4-C5-Cl6 78°; C2-C3-C7-C8 -95°; C3-C7-C8-O9 15°; C7-C8-O10-H17 -179°", "energy_above_the_lowest_kcal_per_mol": 0.38}
{"conformer": "3", "shape": "C2-C3-C4-C5 -107°; C3-C4-C5-Cl6 179°; C2-C3-C7-C8 98°; C3-C7-C8-O9 -5°; C7-C8-O10-H17 179°", "energy_above_the_lowest_kcal_per_mol": 0.49}
{"conformer": "4", "shape": "C2-C3-C4-C5 -96°; C3-C4-C5-Cl6 -65°; C2-C3-C7-C8 -113°; C3-C7-C8-O9 3°; C7-C8-O10-H17 180°", "energy_above_the_lowest_kcal_per_mol": 0.51}
{"conformer": "5", "shape": "C2-C3-C4-C5 -107°; C3-C4-C5-Cl6 -175°; C2-C3-C7-C8 -111°; C3-C7-C8-O9 5°; C7-C8-O10-H17 -180°", "energy_above_the_lowest_kcal_per_mol": 0.63}

O=C=C(CCCl)Oc1ccccc1:

{"conformer": "1", "shape": "C2-C3-C4-C5 111°; C3-C4-C5-Cl6 -70°; C2-C3-O7-C8 -89°; C3-O7-C8-C9 10°", "energy_above_the_lowest_kcal_per_mol": 0.00}
{"conformer": "2", "shape": "C2-C3-C4-C5 -111°; C3-C4-C5-Cl6 67°; C2-C3-O7-C8 -109°; C3-O7-C8-C9 -168°", "energy_above_the_lowest_kcal_per_mol": 0.05}
{"conformer": "3", "shape": "C2-C3-C4-C5 112°; C3-C4-C5-Cl6 176°; C2-C3-O7-C8 106°; C3-O7-C8-C9 169°", "energy_above_the_lowest_kcal_per_mol": 0.18}
{"conformer": "4", "shape": "C2-C3-C4-C5 118°; C3-C4-C5-Cl6 178°; C2-C3-O7-C8 -92°; C3-O7-C8-C9 15°", "energy_above_the_lowest_kcal_per_mol": 0.78}

O=C=C(CCCl)c1ccncc1:

{"conformer": "1", "shape": "C2-C3-C4-C5 -102°; C3-C4-C5-Cl6 66°; C2-C3-C7-C8 2°", "energy_above_the_lowest_kcal_per_mol": 0.00}
{"conformer": "2", "shape": "C2-C3-C4-C5 -106°; C3-C4-C5-Cl6 -173°; C2-C3-C7-C8 5°", "energy_above_the_lowest_kcal_per_mol": 0.03}
{"conformer": "3", "shape": "C2-C3-C4-C5 3°; C3-C4-C5-Cl6 -67°; C2-C3-C7-C8 -1°", "energy_above_the_lowest_kcal_per_mol": 1.00}
{"conformer": "4", "shape": "C2-C3-C4-C5 1°; C3-C4-C5-Cl6 -179°; C2-C3-C7-C8 -180°", "energy_above_the_lowest_kcal_per_mol": 1.25}
{"conformer": "5", "shape": "C2-C3-C4-C5 -83°; C3-C4-C5-Cl6 -63°; C2-C3-C7-C8 -3°", "energy_above_the_lowest_kcal_per_mol": 1.98}